**Computed electron affinities of radicals (isolated molecules, 298.15 K, ±2 kJ/mol)**

{"radical": "[CH2]C(=O)OC(O)(Cc1ccncc1)OC", "anion": "[CH2-]C(=O)OC(O)(Cc1ccncc1)OC", "electron_affinity_kj_per_mol": 247.2}
{"radical": "CC(C)c1ccc2c(c1)[N]C(C(C)(C)C)=N2", "anion": "CC(C)c1ccc2nc(C(C)(C)C)[n-]c2c1", "electron_affinity_kj_per_mol": 296.8}
{"radical": "COS(=O)(=O)O[CH]S(C)=O", "anion": "COS(=O)(=O)O[CH-]S(C)=O", "electron_affinity_kj_per_mol": 229.0}
{"radical": "[CH2]S(=O)COS(=O)(=O)OC", "anion": "[CH2-]S(=O)COS(=O)(=O)OC", "electron_affinity_kj_per_mol": 248.8}
{"radical": "O=C([CH]Cl)C=CC[N+](=O)[O-]", "anion": "O=C(C=CC[N+](=O)[O-])[CH-]Cl", "electron_affinity_kj_per_mol": 252.5}
{"radical": "CC(C)(C)CC[CH]S(C)(=O)=O", "anion": "CC(C)(C)CC[CH-]S(C)(=O)=O", "electron_affinity_kj_per_mol": 189.9}
{"radical": "[CH2]S(=O)(=O)CCCC(C)(C)C", "anion": "[CH2-]S(=O)(=O)CCCC(C)(C)C", "electron_affinity_kj_per_mol": 216.4}
{"radical": "CC(C)(C[NH])CN", "anion": "CC(C)(C[NH-])CN", "electron_affinity_kj_per_mol": 99.9}
{"radical": "[CH2]C(=O)OCC(=O)OCC(C)C", "anion": "[CH2-]C(=O)OCC(=O)OCC(C)C", "electron_affinity_kj_per_mol": 199.8}
{"radical": "CC(=O)O[CH]C(=O)OCC(C)C", "anion": "CC(=O)O[CH-]C(=O)OCC(C)C", "electron_affinity_kj_per_mol": 180.3}
{"radical": "CN(CC[NH])N=O", "anion": "CN(CC[NH-])N=O", "electron_affinity_kj_per_mol": 124.0}
{"radical": "CC1C[C](C(=O)O)CO1", "anion": "CC1C[C-](C(=O)O)CO1", "electron_affinity_kj_per_mol": 165.7}
{"radical": "CC1CC(C([O])=O)CO1", "anion": "CC1CC(C(=O)[O-])CO1", "electron_affinity_kj_per_mol": 344.3}
{"radical": "CSN1CCC([N]C(C)=O)CC1=O", "anion": "CSN1CCC([N-]C(C)=O)CC1=O", "electron_affinity_kj_per_mol": 309.3}
{"radical": "[CH2]C(=O)NC1CCN(SC)C(=O)C1", "anion": "[CH2-]C(=O)NC1CCN(SC)C(=O)C1", "electron_affinity_kj_per_mol": 188.5}
{"radical": "CSN1CCC(NC(C)=O)[CH]C1=O", "anion": "CSN1CCC(NC(C)=O)[CH-]C1=O", "electron_affinity_kj_per_mol": 204.9}
{"radical": "O=C([N]CF)NC[N+](=O)[O-]", "anion": "O=C([N-]CF)NC[N+](=O)[O-]", "electron_affinity_kj_per_mol": 330.1}
{"radical": "O=C([N]C[N+](=O)[O-])NCF", "anion": "O=C([N-]C[N+](=O)[O-])NCF", "electron_affinity_kj_per_mol": 354.4}